**Conformers (computed, isolated molecules, atoms numbered as in the SMILES, hydrogens last, ±0.1 kcal/mol)**

**N#C[C@](N)(CBr)c1ccccc1**

| conformer | shape | ΔE (kcal/mol) |
| --- | --- | --- |
| 1 | C2-C3-N4-H13 59°; C2-C3-C5-Br6 62°; C2-C3-C7-C8 -157° | 0.00 |
| 2 | C2-C3-N4-H13 70°; C2-C3-C5-Br6 -59°; C2-C3-C7-C8 14° | 1.58 |
| 3 | C2-C3-N4-H13 -58°; C2-C3-C5-Br6 -179°; C2-C3-C7-C8 -147° | 2.64 |
| 4 | C2-C3-N4-H13 -170°; C2-C3-C5-Br6 179°; C2-C3-C7-C8 -140° | 2.74 |
| 5 | C2-C3-N4-H13 -176°; C2-C3-C5-Br6 179°; C2-C3-C7-C8 -88° | 3.75 |

**CC(=O)Oc1cccc2ccc(C(C)C)cc12**

| conformer | shape | ΔE (kcal/mol) |
| --- | --- | --- |
| 1 | C1-C2-O4-C5 177°; C2-O4-C5-C6 96°; C11-C12-C13-C14 63° | 0.00 |
| 2 | C1-C2-O4-C5 176°; C2-O4-C5-C6 96°; C11-C12-C13-C14 118° | 0.43 |
| 3 | C1-C2-O4-C5 -177°; C2-O4-C5-C6 -58°; C11-C12-C13-C14 -126° | 0.73 |
| 4 | C1-C2-O4-C5 5°; C2-O4-C5-C6 -97°; C11-C12-C13-C14 -62° | 2.68 |
| 5 | C1-C2-O4-C5 6°; C2-O4-C5-C6 -99°; C11-C12-C13-C14 -116° | 3.02 |

**C[C@H]1C[C@H](Br)C(=O)O1**

| conformer | shape | ΔE (kcal/mol) |
| --- | --- | --- |
| 1 | differs in other angles | 0.00 |
| 2 | differs in other angles | 1.95 |

**COc1ccc(N(C)C)nc1**

| conformer | shape | ΔE (kcal/mol) |
| --- | --- | --- |
| 1 | C1-O2-C3-C4 180°; C5-C6-N7-C8 20° | 0.00 |
| 2 | C1-O2-C3-C4 -3°; C5-C6-N7-C8 -16° | 0.42 |

**FC(F)(F)c1ccc(C/C=C/[C@H]2CO2)cc1**

| conformer | shape | ΔE (kcal/mol) |
| --- | --- | --- |
| 1 | F1-C2-C5-C6 -157°; C7-C8-C9-C10 -88°; C8-C9-C10-C11 0°; C10-C11-C12-C13 -71° | 0.00 |
| 2 | F1-C2-C5-C6 -8°; C7-C8-C9-C10 -115°; C8-C9-C10-C11 -117°; C10-C11-C12-C13 -68° | 0.27 |
| 3 | F1-C2-C5-C6 -125°; C7-C8-C9-C10 -121°; C8-C9-C10-C11 -116°; C10-C11-C12-C13 -69° | 0.29 |
| 4 | F1-C2-C5-C6 -61°; C7-C8-C9-C10 108°; C8-C9-C10-C11 121°; C10-C11-C12-C13 -70° | 0.54 |

**CC(=O)C[C@H](C=O)CN**

| conformer | shape | ΔE (kcal/mol) |
| --- | --- | --- |
| 1 | C1-C2-C4-C5 -167°; C2-C4-C5-C6 -161°; C4-C5-C6-O7 -126°; C4-C5-C8-N9 58°; C5-C8-N9-H19 -167° | 0.00 |
| 2 | C1-C2-C4-C5 167°; C2-C4-C5-C6 -66°; C4-C5-C6-O7 -17°; C4-C5-C8-N9 55°; C5-C8-N9-H19 -179° | 1.15 |
| 3 | C1-C2-C4-C5 143°; C2-C4-C5-C6 -66°; C4-C5-C6-O7 3°; C4-C5-C8-N9 -173°; C5-C8-N9-H19 70° | 1.21 |
| 4 | C1-C2-C4-C5 -177°; C2-C4-C5-C6 -160°; C4-C5-C6-O7 11°; C4-C5-C8-N9 -165°; C5-C8-N9-H19 71° | 1.28 |